## Computed electron affinities of radicals (gas phase, 298.15 K, ±0.4 kcal/mol)

| radical | anion | electron affinity (kcal/mol) |
| --- | --- | --- |
| C=C(C)[CH]C(=O)F | C=C(C)[CH-]C(=O)F | 49.6 |